Deprotonation enthalpies, computed (gas phase, 298.15 K, from a machine-learned potential, ±1.8 kJ/mol)

**O=C(O)CNCl**

ion formed: atom | deprotonation enthalpy (kJ/mol)
O=C([O-])CNCl: O | 1392

**O=C(O)CNF**

O=C([O-])CNF: O | 1394

**O=C(O)CNS**

O=C([O-])CNS: O | 1403
O=C(O)CN[S-]: S | 1407
O=C(O)[CH-]NS: C | 1506

**O=C(O)CN[N+](=O)[O-]**

O=C([O-])CN[N+](=O)[O-]: O | 1356
O=C(O)C[N-][N+](=O)[O-]: N | 1360
O=C(O)[CH-]N[N+](=O)[O-]: C | 1448